# Computed reaction enthalpies from bond strengths (gas phase, 298.15 K, bond dissociation enthalpies in kJ/mol, ±2 kJ/mol)

N#CC1=CCCC1 + hydrogen peroxide (OO) -> N#CC1=C(O)CCC1 + water (O): ΔH -298.4 kJ/mol
  broken: C-H in N#CC1=CCCC1 482.6, O-O in hydrogen peroxide (OO) 209.5
  formed: C-O in N#CC1=C(O)CCC1 494.1, H-O in water (O) 496.4